## Conformers (computed, gas phase, atoms numbered as in the SMILES, hydrogens last, machine-learned potential, ±0.1 kcal/mol)

### C=C[C@@H]([SiH3])S/C=C\OC

conformer: shape | energy above the lowest (kcal/mol)
1: C1-C2-C3-Si4 115°; C2-C3-S5-C6 51°; C3-S5-C6-C7 45°; C6-C7-O8-C9 -171° | 0.00
2: C1-C2-C3-Si4 114°; C2-C3-S5-C6 59°; C3-S5-C6-C7 178°; C6-C7-O8-C9 172° | 0.55
3: C1-C2-C3-Si4 -109°; C2-C3-S5-C6 66°; C3-S5-C6-C7 177°; C6-C7-O8-C9 168° | 1.17
4: C1-C2-C3-Si4 -11°; C2-C3-S5-C6 -62°; C3-S5-C6-C7 -153°; C6-C7-O8-C9 169° | 1.36
5: C1-C2-C3-Si4 120°; C2-C3-S5-C6 65°; C3-S5-C6-C7 140°; C6-C7-O8-C9 -5° | 1.84

### C=C[C@@H]([SiH3])S/C=C/[N+](=O)[O-]

1: C1-C2-C3-Si4 119°; C2-C3-S5-C6 58°; C3-S5-C6-C7 171°; C6-C7-N8-O9 -179° | 0.00
2: C1-C2-C3-Si4 -109°; C2-C3-S5-C6 66°; C3-S5-C6-C7 179°; C6-C7-N8-O9 0° | 0.88
3: C1-C2-C3-Si4 -13°; C2-C3-S5-C6 -60°; C3-S5-C6-C7 -168°; C6-C7-N8-O9 0° | 0.93

### C=C[C@@H]([SiH3])S/C=C\[N+](=O)[O-]

1: C1-C2-C3-Si4 115°; C2-C3-S5-C6 59°; C3-S5-C6-C7 178°; C6-C7-N8-O9 1° | 0.00
2: C1-C2-C3-Si4 -107°; C2-C3-S5-C6 66°; C3-S5-C6-C7 179°; C6-C7-N8-O9 0° | 0.82
3: C1-C2-C3-Si4 -9°; C2-C3-S5-C6 -59°; C3-S5-C6-C7 -178°; C6-C7-N8-O9 178° | 0.89

### C=C[C@@H]([SiH3])S/C=C/c1ccc(N)cc1

1: C1-C2-C3-Si4 119°; C2-C3-S5-C6 64°; C3-S5-C6-C7 144°; C6-C7-C8-C9 -14°; C10-C11-N12-H26 -156° | 0.00
2: C1-C2-C3-Si4 -105°; C2-C3-S5-C6 70°; C3-S5-C6-C7 140°; C6-C7-C8-C9 -14°; C10-C11-N12-H26 -26° | 0.68
3: C1-C2-C3-Si4 -9°; C2-C3-S5-C6 -55°; C3-S5-C6-C7 153°; C6-C7-C8-C9 1°; C10-C11-N12-H26 27° | 1.73